A relaxed molecule, calculated positions (Å). Atoms in the order of the SMILES, hydrogens last

N#Cc1ccc(C(=O)C(=O)B(O)O)cc1

Double bonds: C7=O8, C9=O10
Triple bond: N1#C2
Aromatic bonds: C3:C4, C3:C15, C4:C5, C5:C6, C6:C14, C14:C15

21
N#Cc1ccc(C(=O)C(=O)B(O)O)cc1
N 1.888 4.026 3.471
C 1.512 3.148 2.817
C 1.045 2.060 2.004
C 0.746 2.281 0.660
C 0.281 1.235 -0.123
C 0.130 -0.037 0.433
C -0.321 -1.210 -0.358
O -0.153 -2.351 0.045
C -1.059 -1.058 -1.696
O -1.603 -0.005 -1.980
B -1.189 -2.322 -2.711
O -0.736 -3.553 -2.420
O -1.784 -2.071 -3.895
C 0.446 -0.254 1.778
C 0.894 0.789 2.567
H 0.872 3.267 0.240
H 0.039 1.411 -1.159
H -0.396 -3.584 -1.518
H -2.071 -1.155 -3.946
H 0.331 -1.247 2.188
H 1.130 0.633 3.609